A distorted molecule: computed positions (bohr), relaxed positions (bohr), forces (hartree/bohr, ±0.00018) and work on the way back, half of force times distance (hartree); atoms in the order of the SMILES, hydrogens last

CCC[C@H](O)[C@@H](O)CO

Positions:
C1 3.351 -4.468 -3.705
C2 0.911 -3.114 -2.675
C3 1.470 -1.265 -0.613
C4 -0.907 0.043 0.385
O5 -1.962 1.571 -1.670
C6 -0.312 1.820 2.581
O7 1.135 3.960 1.720
C8 -2.618 2.828 3.905
O9 -4.283 4.202 2.356
H10 4.085 -5.491 -2.130
H11 4.733 -3.086 -4.334
H12 2.828 -5.733 -5.170
H13 -0.046 -1.970 -4.319
H14 -0.476 -4.447 -2.069
H15 2.881 0.262 -1.294
H16 2.361 -2.263 0.959
H17 -2.234 -1.309 0.994
H18 -3.343 2.416 -1.009
H19 0.858 0.968 3.942
H20 0.722 4.126 -0.026
H21 -2.138 3.838 5.646
H22 -3.705 1.194 4.567
H23 -3.366 5.846 2.040

Relaxed positions:
C1 3.248 -4.425 -3.666
C2 0.886 -3.069 -2.746
C3 1.465 -1.234 -0.609
C4 -0.858 0.120 0.375
O5 -1.886 1.550 -1.664
C6 -0.262 1.890 2.583
O7 1.104 4.030 1.715
C8 -2.627 2.775 3.950
O9 -4.228 4.216 2.333
H10 4.123 -5.500 -2.142
H11 4.642 -3.074 -4.357
H12 2.820 -5.731 -5.198
H13 0.009 -2.040 -4.299
H14 -0.504 -4.452 -2.093
H15 2.837 0.174 -1.244
H16 2.335 -2.254 0.963
H17 -2.241 -1.284 1.018
H18 -3.336 2.430 -0.996
H19 0.927 0.886 3.941
H20 0.730 4.164 -0.063
H21 -2.090 3.892 5.600
H22 -3.735 1.160 4.583
H23 -3.357 5.775 2.012

Forces:
C1 -0.0306 0.0272 0.0216
C2 0.0061 0.0279 -0.0598
C3 0.0152 0.0286 -0.0004
C4 0.0222 0.0344 -0.0187
O5 0.0431 -0.0353 -0.0043
C6 -0.0017 0.0324 -0.0196
O7 -0.0013 -0.0067 0.0061
C8 -0.0139 -0.0257 0.0202
O9 0.0228 0.0444 -0.0110
H10 0.0121 -0.0109 0.0078
H11 -0.0002 -0.0008 -0.0021
H12 0.0001 -0.0111 -0.0146
H13 0.0174 -0.0232 0.0286
H14 -0.0084 -0.0138 0.0051
H15 -0.0225 -0.0246 0.0112
H16 0.0013 0.0021 0.0027
H17 -0.0201 -0.0199 0.0064
H18 -0.0347 0.0201 0.0175
H19 0.0133 -0.0196 0.0188
H20 -0.0017 0.0022 -0.0111
H21 0.0044 0.0049 -0.0065
H22 -0.0010 0.0003 -0.0013
H23 -0.0219 -0.0329 0.0034

Work:
C1 0.0026
C2 0.0027
C3 0.0004
C4 0.0020
O5 0.0020
C6 0.0011
O7 -0.0002
C8 0.0012
O9 0.0011
H10 0.0002
H11 0.0000
H12 0.0002
H13 0.0016
H14 0.0001
H15 0.0019
H16 0.0000
H17 -0.0001
H18 0.0001
H19 0.0013
H20 0.0002
H21 0.0004
H22 0.0000
H23 0.0010

Sum of the work: 0.0196 hartree. Energy above the relaxed shape: 0.0202 hartree